**Reaction enthalpies from bond strengths, calculated (gas phase, 298.15 K, bond dissociation enthalpies in kJ/mol, ±2 kJ/mol)**

CN(C)C1CCCCC1Cl + CCl -> CC1CCCC(N(C)C)C1Cl + Cl: ΔH -39.0 kJ/mol
  broken: C-H in CN(C)C1CCCCC1Cl 411.3, C-Cl in CCl 349.7
  formed: C-C in CC1CCCC(N(C)C)C1Cl 368.9, H-Cl in Cl 431.1

COC(=O)C1CCCCC1C(C)(C)C + BrBr -> Br + COC(=O)C1CC(Br)CCC1C(C)(C)C: ΔH -60.9 kJ/mol
  broken: H-C in COC(=O)C1CCCCC1C(C)(C)C 415.5, Br-Br in BrBr 192.5
  formed: H-Br in Br 364.7, C-Br in COC(=O)C1CC(Br)CCC1C(C)(C)C 304.2